# Bond strengths, computed (gas phase, 298.15 K, some bonds left out, from a machine-learned potential, ±2 kJ/mol)

## NC(=O)c1cccc(C(=O)NCC=O)c1

bond	radicals formed	bond dissociation enthalpy (kJ/mol)
C-H	NC(=O)c1c[c]cc(C(=O)NCC=O)c1 + [H]	473
C-H	NC(=O)c1[c]ccc(C(=O)NCC=O)c1 + [H]	472
C-H	NC(=O)c1cc[c]c(C(=O)NCC=O)c1 + [H]	466
N-H	[NH]C(=O)c1cccc(C(=O)NCC=O)c1 + [H]	465
C-H	NC(=O)c1[c]c(C(=O)NCC=O)ccc1 + [H]	460
N-H	NC(=O)c1cccc(C(=O)[N]CC=O)c1 + [H]	457
C-C	NC(=O)c1c[c]ccc1 + O=[C]NCC=O	430
C-C	N[C]=O + O=CCNC(=O)c1c[c]ccc1	423
C-N	[NH2] + O=[C]c1cccc(C(=O)NCC=O)c1	414
C-N	NC(=O)c1cccc([C]=O)c1 + [NH]CC=O	410
C-H	NC(=O)c1cccc(C(=O)NC[C]=O)c1 + [H]	383
C-N	[NH]C(=O)c1cccc(C(N)=O)c1 + [CH2]C=O	372
C-H	NC(=O)c1cccc(C(=O)N[CH]C=O)c1 + [H]	335
C-C	[CH2]NC(=O)c1cccc(C(N)=O)c1 + [CH]=O	324

## CS(=O)(=O)CCCBr

bond	radicals formed	bond dissociation enthalpy (kJ/mol)
C-H	[CH2]S(=O)(=O)CCCBr + [H]	438
C-H	CS(=O)(=O)[CH]CCBr + [H]	423
C-H	CS(=O)(=O)CC[CH]Br + [H]	416
C-H	CS(=O)(=O)C[CH]CBr + [H]	401
C-C	[CH2]S(C)(=O)=O + [CH2]CBr	380
C-C	[CH2]CS(C)(=O)=O + [CH2]Br	373
C-S	C[S](=O)=O + [CH2]CCBr	303
C-S	[CH3] + O=[S](=O)CCCBr	301
C-Br	[CH2]CCS(C)(=O)=O + [Br]	300

## N#CC1CN(F)CCO1

bond	radicals formed	bond dissociation enthalpy (kJ/mol)
C-C	[C]#N + FN1C[CH]OCC1	472
C-H	N#CC1[CH]N(F)CCO1 + [H]	411
C-H	N#CC1CN(F)C[CH]O1 + [H]	410
C-H	N#C[C]1CN(F)CCO1 + [H]	371
F-N	N#CC1C[N]CCO1 + [F]	294

## Cc1ccc(C)s1

bond	radicals formed	bond dissociation enthalpy (kJ/mol)
C-H	Cc1[c]cc(C)s1 + [H]	481
C-C	[CH3] + Cc1cc[c]s1	452
C-H	[CH2]c1ccc(C)s1 + [H]	361

## CSc1cc(C#N)ccc1CN

bond	radicals formed	bond dissociation enthalpy (kJ/mol)
C-C	CSc1c[c]ccc1CN + [C]#N	558
C-H	CSc1[c]c(C#N)ccc1CN + [H]	480
C-H	CSc1cc(C#N)[c]cc1CN + [H]	479
C-H	CSc1cc(C#N)c[c]c1CN + [H]	472
N-H	CSc1cc(C#N)ccc1C[NH] + [H]	418
C-C	CSc1[c]ccc(C#N)c1 + [CH2]N	396
C-H	[CH2]Sc1cc(C#N)ccc1CN + [H]	391
C-S	C[S] + N#Cc1c[c]c(CN)cc1	360
C-H	CSc1cc(C#N)ccc1[CH]N + [H]	324
C-N	[CH2]c1ccc(C#N)cc1SC + [NH2]	304
C-S	[CH3] + N#Cc1ccc(CN)c([S])c1	282

## NC(C(=O)NCF)[N+](=O)[O-]

bond	radicals formed	bond dissociation enthalpy (kJ/mol)
N-H	NC(C(=O)[N]CF)[N+](=O)[O-] + [H]	463
C-F	[CH2]NC(=O)C(N)[N+](=O)[O-] + [F]	452
N-H	[NH]C(C(=O)NCF)[N+](=O)[O-] + [H]	438
C-N	[NH]C(=O)C(N)[N+](=O)[O-] + [CH2]F	431
C-N	NC([C]=O)[N+](=O)[O-] + [NH]CF	417
C-H	NC(C(=O)N[CH]F)[N+](=O)[O-] + [H]	417
C-N	[NH2] + O=C([CH][N+](=O)[O-])NCF	366
C-H	N[C](C(=O)NCF)[N+](=O)[O-] + [H]	316
C-C	N[CH][N+](=O)[O-] + O=[C]NCF	297
C-N	N[CH]C(=O)NCF + O=[N+][O-]	181

## Cc1coc(C(F)(F)F)n1

bond	radicals formed	bond dissociation enthalpy (kJ/mol)
C-H	Cc1[c]oc(C(F)(F)F)n1 + [H]	510
C-F	Cc1coc([C](F)F)n1 + [F]	494
C-C	[CH3] + FC(F)(F)c1n[c]co1	472
C-C	Cc1co[c]n1 + F[C](F)F	464
C-H	[CH2]c1coc(C(F)(F)F)n1 + [H]	385